# Electron affinities of radicals, calculated (gas phase, 298.15 K, machine-learned potential, ±1.9 kJ/mol)

{"radical": "C#CC[N]C(=O)OC", "anion": "C#CC[N-]C(=O)OC", "electron_affinity_kj_per_mol": 283}
{"radical": "[C]#CCNC(=O)OC", "anion": "[C-]#CCNC(=O)OC", "electron_affinity_kj_per_mol": 323}